Geometry, computed (isolated molecules, Å, at the energy minimum)

33
C15H18
C 2.052 -1.091 -2.167
H 0.434 1.403 1.814
H 3.796 -1.941 -1.291
H -0.846 -1.108 1.881
H 4.271 -1.151 1.293
C -1.646 0.789 -1.578
H -3.606 0.846 0.360
C 0.347 -0.193 -0.637
H -2.135 -0.254 2.727
H -0.996 1.954 2.683
C -1.738 -0.506 1.742
H 3.458 -2.707 1.350
H -0.535 2.707 1.154
C 2.417 -1.215 0.211
C -0.926 0.456 -0.449
C 2.842 -1.460 -1.116
H -2.798 2.422 0.308
C 0.014 -0.087 -3.077
H -1.802 0.814 -3.729
C -1.190 0.526 -2.886
C 1.207 -0.601 0.424
H -2.475 -1.127 1.230
C 0.801 -0.456 -1.961
C -0.583 1.760 1.692
H 2.370 -1.276 -3.185
C -2.860 1.475 0.845
C 3.293 -1.629 1.358
H 0.384 -0.300 -4.071
C -1.498 0.781 0.937
H -2.604 1.273 -1.478
H 0.916 -0.431 1.446
H 2.846 -1.361 2.313
H -3.211 1.689 1.855
SMILES: Cc1ccc2cccc(C(C)(C)C)c2c1

34
C12H13BrF3N3OS
C -0.642 -0.219 -1.125
H 1.738 3.009 1.550
C 0.928 -0.918 1.460
F -3.405 0.304 -0.445
O -1.008 -1.006 -1.962
C 2.370 2.159 -3.685
C 0.241 1.535 1.546
C -0.649 -2.696 0.646
C -2.407 0.724 0.331
H -0.043 -2.382 2.686
C -1.222 -0.244 0.315
H -0.533 2.264 1.751
C 0.398 -2.329 1.687
C -1.765 -1.661 0.576
H -0.181 -2.782 -0.336
H -2.309 -1.639 1.523
F -2.075 1.951 -0.101
N 0.295 0.758 -1.359
F -2.901 0.870 1.569
H 0.529 1.398 -0.613
H -0.792 -0.073 2.371
C 1.501 1.961 1.440
H 1.631 -0.652 2.250
H -2.466 -1.922 -0.212
Br 3.621 3.454 -4.147
S 1.814 0.966 -4.773
C -0.213 0.099 1.458
N 0.817 0.300 -3.641
H 2.323 1.289 1.237
H 1.221 -3.044 1.665
C 0.960 1.002 -2.544
H 1.478 -0.875 0.516
N 1.829 2.069 -2.508
H -1.084 -3.670 0.873
SMILES: C=C[C@@H]1CCCC[C@@]1(C(=O)Nc1nsc(Br)n1)C(F)(F)F

40
C12H21N3O2SSi
H -0.017 1.153 -0.357
C -4.166 -0.955 -0.327
H -4.721 -0.656 0.562
H 1.844 2.666 -0.847
C 2.347 -0.413 0.435
H -1.362 -1.617 -1.925
H -2.301 -0.457 -2.854
H 3.614 -2.057 -1.490
C 2.528 -2.121 -1.470
C -1.642 -0.565 -1.990
C 2.426 1.774 -0.628
H -4.787 -0.767 -1.204
N -0.608 -0.959 3.586
C 1.905 -0.841 -0.950
H 3.314 1.246 1.877
Si -2.572 -0.014 -0.464
H 0.894 0.398 3.264
C 1.887 1.041 0.613
C -1.575 -0.364 1.125
C 0.366 1.213 0.662
H -0.744 0.021 -2.195
H -2.006 2.414 -0.683
N -2.177 -1.267 1.933
H 4.163 -0.205 -0.223
H -3.576 2.037 -1.384
H 2.242 -2.957 -0.832
O 2.415 1.588 1.803
O 3.756 -0.466 0.611
H 0.820 -0.953 -0.936
C -0.390 0.252 1.535
C 0.023 -0.066 2.822
S 2.321 0.597 -2.017
H -3.983 -2.026 -0.251
H -3.404 2.166 0.364
H 3.462 2.065 -0.465
H 1.924 -1.062 1.202
N -1.681 -1.573 3.117
C -2.911 1.822 -0.546
H 0.192 2.236 1.005
H 2.180 -2.329 -2.480
SMILES: C[C@@H]1SC[C@@](O)(Cc2cnnnc2[Si](C)(C)C)[C@@H]1O